Enthalpies of isomers (calculated, isolated molecules, 298.15 K)

**C7H15FN2 (±0.009 eV)**

isomer                      enthalpy above the lowest of these (eV)
CN(C)[C@@H]1CCC[C@@H](F)N1  0.000
CN(C)[C@@H]1CCC[C@H](F)N1   0.177

**C14H24N4O2S (±0.013 eV)**

isomer                                        enthalpy above the lowest of these (eV)
CN/C=C\C[C@@](C)(CS(N)(=O)=O)c1ccc(N(C)C)cn1  0.000
CN/C=C/C[C@@](C)(CS(N)(=O)=O)c1ccc(N(C)C)cn1  0.082

**C12H14F3NO2S (±0.04 eV)**

isomer                               enthalpy above the lowest of these (eV)
NS(=O)(=O)c1ccc(C(F)(F)F)c2c1CCCCC2  0.000
CS/C(=C\c1cc(CO)ncc1CCO)C(F)(F)F     0.942

**C5H8O2S (±0.008 eV)**

isomer               enthalpy above the lowest of these (eV)
CS[C@@H](C=O)/C=C\O  0.000
CS[C@@H](C=O)/C=C/O  0.183

**C8H7ClN4 (±0.01 eV)**

isomer                         enthalpy above the lowest of these (eV)
Clc1nc(/N=C/c2ccc[nH]2)c[nH]1  0.000
Clc1nc(/N=C\c2ccc[nH]2)c[nH]1  0.115

**C11H16N2OS (±0.011 eV)**

isomer                         enthalpy above the lowest of these (eV)
C(=C\[C@@H]1CCCNCOC1)/c1cncs1  0.000
C(=C/[C@@H]1CCCNCOC1)/c1cncs1  0.068

**C10H18O5S (±0.011 eV)**

isomer                                   enthalpy above the lowest of these (eV)
COC(=O)CS(=O)(=O)C[C@@H]1CC[C@H](CO)C1   0.000
COC(=O)CS(=O)(=O)C[C@@H]1CC[C@@H](CO)C1  0.001

**C7H8OS (±0.018 eV)**

isomer                     enthalpy above the lowest of these (eV)
CSc1ccc(O)cc1              0.000
O=CCCc1cccs1               0.370
SCOc1ccccc1                0.395
Sc1ccc(C2CC2)o1            1.435
CC#C[C@@H]1C=C1[S@@](C)=O  4.891